## Calculated isomers (gas phase, 298.15 K)

### C6H8S (±0.7 kJ/mol)

isomer	ΔH relative to the lowest isomer listed (kJ/mol)
C#C/C(C)=C/SC	0.0
C#C/C(C)=C\SC	0.2

### C13H19NO (±3 kJ/mol)

isomer	ΔH relative to the lowest isomer listed (kJ/mol)
CC(=O)c1cccc(NCC(C)(C)C)c1	58.5
Cc1cccc(NC(=O)CC(C)(C)C)c1	0.0
CC(=O)NCCc1cccc(C(C)C)c1	5.7
COc1ccc([C@@H]2CC[C@@H](N)CC2)cc1	94.3
CC(=O)CC(C)(C)c1ccc(N)cc1C	66.1

### C7H6BrFO (±1.9 kJ/mol)

isomer	ΔH relative to the lowest isomer listed (kJ/mol)
FCOc1cccc(Br)c1	6.0
OCc1ccc(Br)cc1F	0.0
Fc1cccc(OCBr)c1	17.1